Bond dissociation enthalpies, calculated (gas phase, 298.15 K, some bonds left out, machine-learned potential, ±0.6 kcal/mol):

CC(C)(C)c1ccc(CO)s1

| bond | radicals formed | bond dissociation enthalpy (kcal/mol) |
| --- | --- | --- |
| C-H | CC(C)(C)c1c[c]c(CO)s1 + [H] | 115.1 |
| C-H | CC(C)(C)c1[c]cc(CO)s1 + [H] | 114.7 |
| O-H | CC(C)(C)c1ccc(C[O])s1 + [H] | 106.3 |
| C-C | C[C](C)C + OCc1cc[c]s1 | 104.9 |
| C-C | CC(C)(C)c1cc[c]s1 + [CH2]O | 104.1 |
| C-H | [CH2]C(C)(C)c1ccc(CO)s1 + [H] | 102.6 |
| C-H | CC(C)(C)c1ccc([CH]O)s1 + [H] | 82.9 |
| C-O | [CH2]c1ccc(C(C)(C)C)s1 + [OH] | 78.5 |
| C-C | [CH3] + C[C](C)c1ccc(CO)s1 | 73.7 |

O=C(O)COc1cccc(CO)c1

| bond | radicals formed | bond dissociation enthalpy (kcal/mol) |
| --- | --- | --- |
| C-H | O=C(O)COc1cc[c]c(CO)c1 + [H] | 113.8 |
| C-H | O=C(O)COc1[c]ccc(CO)c1 + [H] | 113.0 |
| C-H | O=C(O)COc1[c]c(CO)ccc1 + [H] | 113.0 |
| C-H | O=C(O)COc1c[c]cc(CO)c1 + [H] | 112.8 |
| O-H | [O]C(=O)COc1cccc(CO)c1 + [H] | 110.8 |
| C-O | O=[C]COc1cccc(CO)c1 + [OH] | 108.5 |
| O-H | [O]Cc1cccc(OCC(=O)O)c1 + [H] | 105.2 |
| C-O | [O]CC(=O)O + OCc1c[c]ccc1 | 102.1 |
| C-C | O=C(O)COc1c[c]ccc1 + [CH2]O | 99.8 |
| C-H | O=C(O)[CH]Oc1cccc(CO)c1 + [H] | 89.4 |
| C-C | O=[C]O + [CH2]Oc1cccc(CO)c1 | 87.5 |
| C-H | O=C(O)COc1cccc([CH]O)c1 + [H] | 83.2 |
| C-O | [CH2]c1cccc(OCC(=O)O)c1 + [OH] | 81.9 |
| C-O | [CH2]C(=O)O + [O]c1cccc(CO)c1 | 59.8 |

Cc1cc(S(N)(=O)=O)nc(O)c1OC(F)(F)F

| bond | radicals formed | bond dissociation enthalpy (kcal/mol) |
| --- | --- | --- |
| C-F | Cc1cc(S(N)(=O)=O)nc(O)c1O[C](F)F + [F] | 126.0 |
| C-H | Cc1[c]c(S(N)(=O)=O)nc(O)c1OC(F)(F)F + [H] | 115.3 |
| C-O | Cc1cc(S(N)(=O)=O)n[c]c1OC(F)(F)F + [OH] | 112.5 |
| N-H | Cc1cc(S([NH])(=O)=O)nc(O)c1OC(F)(F)F + [H] | 106.7 |
| C-C | [CH3] + NS(=O)(=O)c1c[c]c(OC(F)(F)F)c(O)n1 | 105.9 |
| O-H | Cc1cc(S(N)(=O)=O)nc([O])c1OC(F)(F)F + [H] | 96.2 |
| C-H | [CH2]c1cc(S(N)(=O)=O)nc(O)c1OC(F)(F)F + [H] | 91.6 |
| C-S | Cc1c[c]nc(O)c1OC(F)(F)F + N[S](=O)=O | 77.9 |
| N-S | Cc1cc([S](=O)=O)nc(O)c1OC(F)(F)F + [NH2] | 77.7 |
| C-O | Cc1cc(S(N)(=O)=O)nc(O)c1[O] + F[C](F)F | 71.4 |